# House of single atoms of Li, Li16, calculated

Start (Å):
Li (-3.56, 0.03, 0.11); Li (-1.96, -0.04, -0.06); Li (-0.24, -0.07, -0.11); Li (1.53, 0.09, 0.02); Li (3.29, 0.11, 0.16); Li (3.62, 1.26, 0.03); Li (3.67, 2.98, -0.04); Li (3.63, 4.70, 0.03); Li (2.52, 5.82, -0.04); Li (1.49, 7.24, -0.01); Li (0.22, 8.42, 0.06); Li (-1.11, 7.47, -0.03); Li (-2.24, 6.18, -0.01); Li (-3.47, 5.17, 0.00); Li (-3.74, 3.41, 0.00); Li (-3.70, 1.80, -0.01)

Relaxed: Li16
Energy released: 3309 kJ/mol, ±2%

Heated to 2200 K, 1.5 ps at each temperature: Li11, Li2 and 3 Li

# Ladder of single atoms of H and Li, H8Li8

Start (Å):
Li (-0.01, 1.38, 0.05); H (-0.01, 2.80, -0.13); Li (-0.02, 4.15, -0.03); H (-0.05, 5.47, 0.06); Li (0.00, 6.85, 0.01); H (-0.05, 8.27, 0.01); Li (2.96, -0.01, -0.10); H (2.94, 1.28, 0.06); Li (2.87, 2.70, -0.03); H (2.86, 4.08, 0.02); Li (2.80, 5.56, 0.01); H (2.95, 6.93, -0.02); Li (2.86, 8.29, 0.01); H (1.48, 1.59, -0.07); Li (1.37, 4.34, 0.03); H (1.54, 7.04, -0.06)

Relaxed: H8Li8
Energy released: 322 kcal/mol, ±2%

Heated to 2200 K, 1.5 ps at each temperature: H5Li5 and 3 HLi

# Snake of single atoms of H, H12

Start (Å):
H -0.01 -0.02 -0.07
H 0.63 1.04 -0.06
H 1.45 1.32 0.02
H 2.22 0.75 0.03
H 2.81 -0.04 0.09
H 3.32 -0.96 0.04
H 4.39 -1.44 0.08
H 5.06 -0.59 -0.07
H 5.54 0.29 -0.05
H 6.15 1.13 0.02
H 7.07 1.27 -0.04
H 7.74 0.49 -0.04

Relaxed: 6 H2 (hydrogen)
Energy released: 9.8 eV, ±2%

Relaxed positions (Å):
H (-2.51, 1.22, -0.22); H (-1.84, 0.89, -0.17); H (0.69, 2.04, 0.05); H (1.43, 2.05, 0.10); H (2.33, -0.69, 0.26); H (2.56, -1.40, 0.21); H (5.48, -2.97, -0.01); H (5.72, -2.27, 0.00); H (5.94, 0.68, 0.05); H (6.63, 0.94, -0.02); H (9.62, 1.23, -0.14); H (10.31, 1.52, -0.14)

# Spiral of single atoms of Zn, Zn29

Start (Å):
Zn -0.61 1.24 -0.02
Zn -2.11 -0.09 -0.01
Zn -1.64 -2.15 0.04
Zn 0.17 -3.13 -0.01
Zn 2.21 -2.67 -0.03
Zn 3.86 -1.08 0.04
Zn 4.26 0.85 0.11
Zn 3.52 2.91 -0.05
Zn 2.02 4.44 -0.04
Zn 0.02 5.22 0.05
Zn -2.13 5.00 -0.04
Zn -3.99 4.12 -0.09
Zn -5.39 2.49 0.01
Zn -6.07 0.46 0.01
Zn -6.15 -1.67 -0.03
Zn -5.55 -3.85 0.04
Zn -4.23 -5.53 -0.01
Zn -2.41 -6.68 -0.02
Zn -0.38 -7.28 0.02
Zn 1.88 -7.21 -0.01
Zn 3.96 -6.63 -0.02
Zn 5.63 -5.41 -0.11
Zn 7.07 -3.72 -0.14
Zn 8.02 -1.81 -0.08
Zn 8.29 0.30 -0.04
Zn 8.14 2.39 -0.03
Zn 7.36 4.52 -0.02
Zn 6.16 6.37 0.03
Zn 4.73 7.85 -0.02

Relaxed: Zn29
Energy released: 26.1 eV, ±2%

Relaxed positions (Å):
Zn (-1.23, 4.77, -1.77); Zn (-1.91, 1.02, -0.27); Zn (-1.63, -1.34, 0.78); Zn (3.00, -3.54, -0.27); Zn (4.99, -2.18, -1.16); Zn (5.01, -3.86, 2.67); Zn (2.69, -2.73, 2.67); Zn (0.36, -1.94, 2.26); Zn (-0.10, 0.45, 1.74); Zn (-0.74, 2.80, 1.27); Zn (1.01, 4.14, -0.11); Zn (-1.20, 5.23, 0.75); Zn (-2.83, 3.50, -0.23); Zn (-2.59, 2.69, -2.65); Zn (-2.76, 0.24, -3.34); Zn (-1.56, -1.21, -1.73); Zn (0.68, -0.04, -1.60); Zn (0.65, -2.28, -0.47); Zn (0.94, -4.10, 1.21); Zn (3.13, -5.27, 1.72); Zn (5.17, -5.25, 0.36); Zn (6.51, -4.16, -1.48); Zn (6.62, -3.01, 0.84); Zn (4.51, -1.59, 1.36); Zn (2.35, -0.30, 1.86); Zn (2.84, -0.88, -0.64); Zn (1.63, 1.59, 0.15); Zn (-0.16, 2.29, -1.78); Zn (1.23, 4.22, -2.63)

Heated to 2200 K, 1.5 ps at each temperature: Zn8, 2 Zn3, Zn2 and 13 Zn

# Spring of single atoms of O and Si, Si12O13

Start (Å):
O 2.44 0.14 0.01
Si 1.98 1.49 0.44
O 0.78 2.41 0.74
Si -0.96 2.37 0.97
O -2.14 1.32 1.36
Si -2.51 -0.09 1.73
O -1.83 -1.63 2.09
Si -0.55 -2.50 2.41
O 1.16 -2.25 2.75
Si 2.22 -1.21 2.96
O 2.53 0.54 3.34
Si 1.69 1.90 3.80
O 0.22 2.61 4.04
Si -1.35 2.22 4.44
O -2.35 0.89 4.82
Si -2.45 -0.73 5.09
O -1.51 -1.98 5.50
Si -0.04 -2.61 5.63
O 1.44 -2.02 6.11
Si 2.42 -0.64 6.42
O 2.32 0.99 6.77
Si 1.42 2.11 7.23
O -0.18 2.45 7.58
Si -1.74 1.83 7.90
O -2.57 0.60 8.21

Relaxed: Si12O13
Energy released: 496 kcal/mol, ±2%

# Stick-man of single atoms of Be and O, Be9O10

Start (Å):
O (1.71, -0.04, 0.07); Be (0.95, 1.52, -0.07); O (-0.73, 1.61, -0.02); Be (-1.75, 0.03, 0.06); O (-0.93, -1.53, -0.08); Be (0.96, -1.46, -0.01); O (0.04, -3.38, 0.08); Be (-0.07, -5.39, -0.05); O (0.02, -7.05, -0.13); Be (-4.02, -0.95, -0.04); O (-2.48, -1.89, 0.05); Be (2.39, -2.73, 0.04); O (4.10, -2.12, 0.03); Be (-2.98, -11.72, -0.09); O (-2.16, -10.43, -0.04); Be (-1.32, -9.10, -0.05); O (1.23, -8.90, -0.03); Be (2.10, -10.35, -0.05); O (2.90, -11.75, -0.05)

Relaxed: Be9O10
Energy released: 3324 kJ/mol, ±2%

Relaxed positions (Å):
O (-1.06, 0.85, 0.85); Be (-0.77, 2.25, 1.15); O (-1.94, 3.07, 1.09); Be (-2.47, 1.71, 0.76); O (-3.04, -0.61, 0.26); Be (-1.40, -0.60, 0.51); O (-0.70, -1.85, 0.36); Be (0.97, -5.70, -0.17); O (1.46, -7.02, -0.35); Be (-4.33, -0.31, -0.52); O (-3.66, 0.79, 0.38); Be (-0.11, -3.11, 0.18); O (0.48, -4.39, 0.00); Be (2.61, -11.08, -0.77); O (2.26, -9.72, -0.65); Be (1.86, -8.37, -0.50); O (2.95, -12.46, -0.89); Be (3.26, -13.82, -0.98); O (3.58, -15.26, -1.08)